**Proton affinities, computed (gas phase, 298.15 K, machine-learned potential, ±2 kJ/mol)**

CSC1CCC(=O)C(Cc2ccccc2)C1

ion formed,atom,proton affinity (kJ/mol)
CSC1CCC(=[OH+])C(Cc2ccccc2)C1,O,869
C[SH+]C1CCC(=O)C(Cc2ccccc2)C1,S,847

CSC1CCC(=O)C(F)C1

ion formed,atom,proton affinity (kJ/mol)
CSC1CCC(=[OH+])C(F)C1,O,838
C[SH+]C1CCC(=O)C(F)C1,S,825

CSC1CCC(=O)C(N(C)C)C1

ion formed,atom,proton affinity (kJ/mol)
CSC1CCC(=O)C([NH+](C)C)C1,N,983
C[SH+]C1CCC(=O)C(N(C)C)C1,S,851

CSC1CCC(=O)C(N)C1

ion formed,atom,proton affinity (kJ/mol)
CSC1CCC(=O)C([NH3+])C1,N,933
C[SH+]C1CCC(=O)C(N)C1,S,837

CSC1CCC(=O)C(NC(C)=O)C1

ion formed,atom,proton affinity (kJ/mol)
CSC1CCC(=O)C(NC(C)=[OH+])C1,O,908
C[SH+]C1CCC(=O)C(NC(C)=O)C1,S,836

CSC1CCC(=O)C(O)C1

ion formed,atom,proton affinity (kJ/mol)
C[SH+]C1CCC(=O)C(O)C1,S,842
CSC1CCC(=[OH+])C(O)C1,O,841

CSC1CCC(=O)C(OC(C)=O)C1

ion formed,atom,proton affinity (kJ/mol)
CSC1CCC(=O)C(OC(C)=[OH+])C1,O,859
C[SH+]C1CCC(=O)C(OC(C)=O)C1,S,827

CSC1CCC(=O)C([N+](=O)[O-])C1

ion formed,atom,proton affinity (kJ/mol)
CSC1CCC(=[OH+])C([N+](=O)[O-])C1,O,819
C[SH+]C1CCC(=O)C([N+](=O)[O-])C1,S,812